**Acidities, computed (gas phase, 298.15 K, from a machine-learned potential, ±0.5 kcal/mol)**

CS(=O)(=O)OCCCO:

ion formed            atom  deprotonation enthalpy (kcal/mol)
[CH2-]S(=O)(=O)OCCCO  C     356.6
CS(=O)(=O)OCCC[O-]    O     357.1

CS(=O)(=O)OCF:

ion formed          atom  deprotonation enthalpy (kcal/mol)
[CH2-]S(=O)(=O)OCF  C     357.6

CS(=O)(=O)OCOC(F)(F)F:

ion formed                  atom  deprotonation enthalpy (kcal/mol)
[CH2-]S(=O)(=O)OCOC(F)(F)F  C     353.8

CS(=O)(=O)OCS:

ion formed          atom  deprotonation enthalpy (kcal/mol)
[CH2-]S(=O)(=O)OCS  C     357.2

CS(=O)(=O)OC[SiH3]:

ion formed               atom  deprotonation enthalpy (kcal/mol)
[CH2-]S(=O)(=O)OC[SiH3]  C     357.7

CS(=O)(=O)OCc1ccc(N)cc1:

ion formed                    atom  deprotonation enthalpy (kcal/mol)
CS(=O)(=O)OCc1ccc([NH-])cc1   N     351.9
[CH2-]S(=O)(=O)OCc1ccc(N)cc1  C     364.3

CS(=O)(=O)OCc1ccccc1:

ion formed                 atom  deprotonation enthalpy (kcal/mol)
[CH2-]S(=O)(=O)OCc1ccccc1  C     361.5

CS(=O)(=O)OCc1ccncc1:

ion formed                 atom  deprotonation enthalpy (kcal/mol)
[CH2-]S(=O)(=O)OCc1ccncc1  C     355.4